## Reaction thermochemistry (calculated, isolated molecules, 298.15 K, ±0.7 kcal/mol)

reaction	type	heat of reaction (kcal/mol)	ΔG (kcal/mol)	log10 K
CCC(C#N)CC1CC=CCC1 = C=CCC(C#N)CC + 1,3-butadiene (C=CC=C)	reverse of the Diels-Alder reaction with 1,3-butadiene	39.9	24.9	-18.2